Conformers of CC(C)OB(O)n1cncn1 (calculated, isolated molecules, atoms numbered as in the SMILES, hydrogens last, ±0.4 kJ/mol)

conformer: shape, ΔE (kJ/mol)
- 1: C1-C2-O4-B5 154°; C2-O4-B5-O6 -2°; O4-B5-O6-H19 -179°; O4-B5-N7-C8 -1°; hydrogen bond O6-H···N11 2.26 Å, 0.0
- 2: C1-C2-O4-B5 124°; C2-O4-B5-O6 0°; O4-B5-O6-H19 -180°; O4-B5-N7-C8 -1°; hydrogen bond O6-H···N11 2.26 Å, 0.9
- 3: C1-C2-O4-B5 -63°; C2-O4-B5-O6 -1°; O4-B5-O6-H19 180°; O4-B5-N7-C8 -1°; hydrogen bond O6-H···N11 2.24 Å, 6.1
- 4: C1-C2-O4-B5 85°; C2-O4-B5-O6 -180°; O4-B5-O6-H19 0°; O4-B5-N7-C8 177°, 16.8
- 5: C1-C2-O4-B5 -64°; C2-O4-B5-O6 2°; O4-B5-O6-H19 -174°; O4-B5-N7-C8 -169°, 40.4